# Conformers (calculated, isolated molecules, atoms numbered as in the SMILES, hydrogens last, machine-learned potential, ±0.4 kJ/mol)

## C[S@@](=O)C#CCC1CCC1

conformer: shape; energy above the lowest (kJ/mol)
1: C5-C6-C7-C8 -54°; 0.0
2: C5-C6-C7-C8 53°; 0.4
3: C5-C6-C7-C8 53°; 0.4
4: C5-C6-C7-C8 65°; 1.2
5: C5-C6-C7-C8 -172°; 1.2

## C[S@@](=O)C#CCCF

1: C5-C6-C7-F8 180°; 0.0
2: C5-C6-C7-F8 65°; 0.7

## C[S@@](=O)C#CCc1ccccc1

1: C5-C6-C7-C8 103°; 0.0
2: C5-C6-C7-C8 98°; 0.2
3: C5-C6-C7-C8 -89°; 0.7
4: C5-C6-C7-C8 74°; 0.9
5: C5-C6-C7-C8 -93°; 0.9

## C[S@@](=O)C#CCc1ccco1

1: C5-C6-C7-C8 3°; 0.0
2: C5-C6-C7-C8 2°; 0.4
3: C5-C6-C7-C8 115°; 2.9
4: C5-C6-C7-C8 114°; 3.0
5: C5-C6-C7-C8 112°; 3.1

## C[S@@](=O)CC#CC(F)(F)F

1: C1-S2-C4-C5 67°; 0.0
2: C1-S2-C4-C5 -56°; 3.4
3: C1-S2-C4-C5 178°; 7.8

## C[S@@](=O)CC#CF

1: C1-S2-C4-C5 68°; 0.0
2: C1-S2-C4-C5 -58°; 4.1
3: C1-S2-C4-C5 179°; 7.1